## Computed proton affinities (isolated molecules, 298.15 K, machine-learned potential, ±0.02 eV)

### NC1C=C(B(O)O)C1

| ion formed | atom | proton affinity (eV) |
| --- | --- | --- |
| [NH3+]C1C=C(B(O)O)C1 | N | 9.540 |
| NC1C=C(B(O)[OH2+])C1 | O | 7.963 |

### CC(C)(C)CC(N)O

| ion formed | atom | proton affinity (eV) |
| --- | --- | --- |
| CC(C)(C)CC([NH3+])O | N | 9.483 |

### CC(C)c1cscn1

| ion formed | atom | proton affinity (eV) |
| --- | --- | --- |
| CC(C)c1csc[nH+]1 | N | 9.574 |

### CSCOCOC(C)=O

| ion formed | atom | proton affinity (eV) |
| --- | --- | --- |
| CSCOCOC(C)=[OH+] | O | 8.830 |
| C[SH+]COCOC(C)=O | S | 8.811 |
| CSC[OH+]COC(C)=O | O | 8.593 |

### CSc1cocc1C=O

| ion formed | atom | proton affinity (eV) |
| --- | --- | --- |
| CSc1cocc1C=[OH+] | O | 8.947 |
| C[SH+]c1cocc1C=O | S | 8.732 |

### CC(C)(C=O)CS

| ion formed | atom | proton affinity (eV) |
| --- | --- | --- |
| CC(C)(C=[OH+])CS | O | 8.541 |
| CC(C)(C=O)C[SH2+] | S | 8.133 |

### O=C(N[SiH3])NCO

| ion formed | atom | proton affinity (eV) |
| --- | --- | --- |
| OCNC(=[OH+])N[SiH3] | O | 9.233 |